Computed bonds broken and formed (isolated molecules, 298.15 K, bond dissociation enthalpies in kcal/mol, from a machine-learned potential, ±0.5 kcal/mol):

CCC(=O)NCC#N + bromine (BrBr) -> bromomethane (CBr) + N#CCNC(=O)CBr: ΔH -3.3 kcal/mol
  broken: C-C in CCC(=O)NCC#N 86.7, Br-Br in bromine (BrBr) 46.0
  formed: C-Br in bromomethane (CBr) 70.2, C-Br in N#CCNC(=O)CBr 65.8

NC(=O)c1ccc(S)nc1 + chlorine (ClCl) -> hydrogen chloride (Cl) + NC(=O)c1cnc(S)cc1Cl: ΔH -26.1 kcal/mol
  broken: H-C in NC(=O)c1ccc(S)nc1 111.1, Cl-Cl in chlorine (ClCl) 57.8
  formed: H-Cl in hydrogen chloride (Cl) 103.0, C-Cl in NC(=O)c1cnc(S)cc1Cl 92.0